## Bond dissociation enthalpies (computed, gas phase, 298.15 K, from a machine-learned potential, ±0.6 kcal/mol)

### C=C(C=Cc1ccc(Cl)cc1)CCO

bond: radicals formed; bond dissociation enthalpy (kcal/mol)
C-C: [CH]=CC(=C)CCO + Clc1cc[c]cc1; 118.7
C-H: C=C(C=Cc1c[c]c(Cl)cc1)CCO + [H]; 114.3
C-C: C=[C]CCO + [CH]=Cc1ccc(Cl)cc1; 114.0
C-H: C=C(C=Cc1[c]cc(Cl)cc1)CCO + [H]; 113.1
C-H: [CH]=C(C=Cc1ccc(Cl)cc1)CCO + [H]; 112.6
O-H: C=C(C=Cc1ccc(Cl)cc1)CC[O] + [H]; 106.2
C-H: C=C(C=[C]c1ccc(Cl)cc1)CCO + [H]; 103.5
C-H: C=C([C]=Cc1ccc(Cl)cc1)CCO + [H]; 102.4
C-Cl: C=C(C=Cc1cc[c]cc1)CCO + [Cl]; 97.2
C-O: [CH2]CC(=C)C=Cc1ccc(Cl)cc1 + [OH]; 95.0
C-H: C=C(C=Cc1ccc(Cl)cc1)C[CH]O + [H]; 94.7
C-H: C=C([CH]CO)C=Cc1ccc(Cl)cc1 + [H]; 91.0
C-C: C=[C]C=Cc1ccc(Cl)cc1 + [CH2]CO; 88.0
C-C: [CH2]C(=C)C=Cc1ccc(Cl)cc1 + [CH2]O; 76.1

### C=C(C=Cc1ccc(Cl)cc1)[N+](=O)[O-]

C-C: C=[C][N+](=O)[O-] + [CH]=Cc1ccc(Cl)cc1; 120.2
C-C: [CH]=CC(=C)[N+](=O)[O-] + Clc1cc[c]cc1; 118.4
C-H: C=C(C=Cc1c[c]c(Cl)cc1)[N+](=O)[O-] + [H]; 114.7
C-H: [CH]=C(C=Cc1ccc(Cl)cc1)[N+](=O)[O-] + [H]; 113.6
C-H: C=C(C=Cc1[c]cc(Cl)cc1)[N+](=O)[O-] + [H]; 113.2
C-H: C=C(C=[C]c1ccc(Cl)cc1)[N+](=O)[O-] + [H]; 104.6
C-H: C=C([C]=Cc1ccc(Cl)cc1)[N+](=O)[O-] + [H]; 102.6
C-Cl: C=C(C=Cc1cc[c]cc1)[N+](=O)[O-] + [Cl]; 97.1
C-N: C=[C]C=Cc1ccc(Cl)cc1 + O=[N+][O-]; 54.5

### C=C(C=Cc1ccc(F)cc1)CC(=O)O

C-F: C=C(C=Cc1cc[c]cc1)CC(=O)O + [F]; 126.7
C-C: [CH]=CC(=C)CC(=O)O + Fc1cc[c]cc1; 118.4
C-C: C=[C]CC(=O)O + [CH]=Cc1ccc(F)cc1; 115.2
C-H: C=C(C=Cc1c[c]c(F)cc1)CC(=O)O + [H]; 115.0
C-H: [CH]=C(C=Cc1ccc(F)cc1)CC(=O)O + [H]; 112.9
C-H: C=C(C=Cc1[c]cc(F)cc1)CC(=O)O + [H]; 112.3
O-H: C=C(C=Cc1ccc(F)cc1)CC([O])=O + [H]; 109.4
C-O: C=C(C=Cc1ccc(F)cc1)C[C]=O + [OH]; 109.3
C-H: C=C(C=[C]c1ccc(F)cc1)CC(=O)O + [H]; 103.5
C-H: C=C([C]=Cc1ccc(F)cc1)CC(=O)O + [H]; 102.2
C-H: C=C([CH]C(=O)O)C=Cc1ccc(F)cc1 + [H]; 86.0
C-C: C=[C]C=Cc1ccc(F)cc1 + [CH2]C(=O)O; 82.9
C-C: [CH2]C(=C)C=Cc1ccc(F)cc1 + O=[C]O; 80.8

### C=C(C=Cc1ccc(OC)cc1)C(C)(C)C

C-C: [CH]=CC(=C)C(C)(C)C + COc1cc[c]cc1; 117.0
C-H: C=C(C=Cc1[c]cc(OC)cc1)C(C)(C)C + [H]; 112.7
C-H: C=C(C=Cc1c[c]c(OC)cc1)C(C)(C)C + [H]; 112.5
C-H: [CH]=C(C=Cc1ccc(OC)cc1)C(C)(C)C + [H]; 111.5
C-C: C=[C]C(C)(C)C + [CH]=Cc1ccc(OC)cc1; 110.2
C-H: C=C(C=[C]c1ccc(OC)cc1)C(C)(C)C + [H]; 102.6
C-H: [CH2]C(C)(C)C(=C)C=Cc1ccc(OC)cc1 + [H]; 102.3
C-O: C=C(C=Cc1cc[c]cc1)C(C)(C)C + C[O]; 102.1
C-H: C=C([C]=Cc1ccc(OC)cc1)C(C)(C)C + [H]; 99.2
C-H: [CH2]Oc1ccc(C=CC(=C)C(C)(C)C)cc1 + [H]; 97.6
C-C: C=[C]C=Cc1ccc(OC)cc1 + C[C](C)C; 80.4
C-C: C=C(C=Cc1ccc(OC)cc1)[C](C)C + [CH3]; 74.7
C-O: C=C(C=Cc1ccc([O])cc1)C(C)(C)C + [CH3]; 60.4